Vibrations, calculated (isolated molecules, harmonic):

C1CCC[C@@H]2CNCC[C@@H]2CC1, C11H21N

Harmonic vibrations (cm^-1): 69, 92, 156, 193, 216, 260, 284, 288, 316, 348, 392, 417, 430, 467, 512, 604, 630, 723, 783, 794, 826, 843, 850, 890, 904, 917, 955, 963, 987, 1006, 1026, 1042, 1069, 1086, 1097, 1121, 1134, 1152, 1159, 1169, 1185, 1206, 1220, 1248, 1257, 1288, 1294, 1301, 1304, 1322, 1336, 1355, 1358, 1372, 1381, 1391, 1392, 1399, 1403, 1413, 1415, 1429, 1481, 1485, 1487, 1489, 1493, 1494, 1503, 1504, 1509, 1515, 2924, 2926, 2978, 3007, 3011, 3013, 3016, 3021, 3034, 3036, 3039, 3053, 3058, 3064, 3068, 3071, 3077, 3079, 3083, 3094, 3536
Zero-point energy: 817.0 kJ/mol
Entropy at 298.15 K (vibrations below 60 cm^-1 counted as 60): 426.9 J/(mol K)
Rotational constants (GHz): 1.585, 0.685, 0.558

C1CCC[C@@H]2CNCCCC[C@H]2CC1, C13H25N

Harmonic vibrations (cm^-1): 50, 74, 133, 146, 198, 220, 235, 241, 272, 282, 322, 344, 376, 390, 415, 459, 467, 475, 519, 556, 588, 673, 735, 762, 769, 807, 814, 842, 873, 898, 904, 919, 944, 971, 992, 1000, 1015, 1031, 1052, 1059, 1072, 1104, 1127, 1132, 1136, 1142, 1161, 1186, 1188, 1198, 1227, 1239, 1252, 1275, 1282, 1289, 1307, 1311, 1317, 1323, 1337, 1353, 1373, 1381, 1382, 1385, 1386, 1391, 1398, 1400, 1407, 1410, 1413, 1417, 1478, 1482, 1484, 1487, 1492, 1493, 1496, 1498, 1503, 1505, 1517, 1522, 2931, 3003, 3009, 3012, 3013, 3013, 3017, 3021, 3023, 3025, 3026, 3034, 3034, 3044, 3051, 3053, 3055, 3058, 3061, 3066, 3072, 3081, 3088, 3099, 3569
Zero-point energy: 968.6 kJ/mol
Entropy at 298.15 K (vibrations below 60 cm^-1 counted as 60): 468.2 J/(mol K)
Rotational constants (GHz): 1.085, 0.487, 0.403

C1CCC[C@@H]2CSCC[C@H]2CC1, C11H20S

Harmonic vibrations (cm^-1): 73, 89, 172, 184, 191, 222, 261, 272, 305, 316, 345, 373, 420, 455, 474, 490, 562, 701, 711, 766, 797, 818, 826, 846, 876, 906, 932, 964, 978, 994, 1033, 1042, 1062, 1082, 1098, 1104, 1115, 1129, 1142, 1161, 1168, 1198, 1226, 1238, 1252, 1271, 1279, 1302, 1309, 1319, 1325, 1338, 1352, 1370, 1374, 1385, 1387, 1393, 1399, 1402, 1411, 1464, 1473, 1480, 1490, 1492, 1496, 1498, 1510, 1517, 2974, 3007, 3014, 3015, 3015, 3021, 3025, 3026, 3030, 3033, 3035, 3057, 3060, 3060, 3065, 3072, 3075, 3079, 3093, 3104
Zero-point energy: 773.2 kJ/mol
Entropy at 298.15 K (vibrations below 60 cm^-1 counted as 60): 439.0 J/(mol K)
Rotational constants (GHz): 1.656, 0.486, 0.399

C1CCC[C@@H]2CSCCC[C@H]2CC1, C12H22S

Harmonic vibrations (cm^-1): 56, 83, 146, 162, 194, 230, 242, 258, 275, 317, 333, 338, 383, 417, 460, 472, 478, 518, 599, 663, 709, 753, 761, 788, 805, 837, 862, 872, 898, 930, 954, 959, 983, 1002, 1032, 1039, 1059, 1076, 1106, 1112, 1129, 1138, 1140, 1156, 1188, 1205, 1235, 1249, 1260, 1264, 1275, 1286, 1310, 1317, 1326, 1338, 1343, 1363, 1373, 1384, 1387, 1392, 1397, 1402, 1407, 1414, 1422, 1461, 1466, 1482, 1484, 1487, 1490, 1496, 1503, 1509, 1516, 2995, 3006, 3009, 3016, 3016, 3021, 3022, 3028, 3031, 3034, 3042, 3047, 3049, 3054, 3062, 3064, 3066, 3069, 3076, 3086, 3093, 3095
Zero-point energy: 850.1 kJ/mol
Entropy at 298.15 K (vibrations below 60 cm^-1 counted as 60): 456.6 J/(mol K)
Rotational constants (GHz): 1.235, 0.471, 0.383

C1CCC[C@@H]2CSSCC[C@@H]2CC1, C11H20S2

Harmonic vibrations (cm^-1): 85, 94, 119, 148, 198, 216, 230, 250, 264, 300, 320, 345, 365, 387, 426, 449, 513, 526, 546, 630, 672, 724, 744, 768, 802, 818, 834, 856, 906, 916, 931, 969, 990, 995, 1009, 1038, 1071, 1089, 1107, 1122, 1138, 1146, 1164, 1174, 1210, 1216, 1236, 1260, 1265, 1279, 1310, 1317, 1320, 1328, 1334, 1349, 1368, 1375, 1392, 1396, 1404, 1407, 1420, 1421, 1453, 1462, 1484, 1486, 1492, 1496, 1497, 1514, 1528, 3012, 3014, 3018, 3021, 3026, 3030, 3035, 3036, 3039, 3041, 3047, 3052, 3055, 3063, 3070, 3078, 3081, 3094, 3099, 3100
Zero-point energy: 780.1 kJ/mol
Entropy at 298.15 K (vibrations below 60 cm^-1 counted as 60): 461.3 J/(mol K)
Rotational constants (GHz): 1.226, 0.385, 0.328

C1CCC[C@@H]2N[C@H]2CC1, C8H15N

Harmonic vibrations (cm^-1): 152, 170, 244, 271, 275, 340, 345, 403, 452, 479, 522, 725, 807, 819, 832, 858, 878, 916, 929, 983, 998, 1004, 1036, 1060, 1083, 1112, 1123, 1139, 1161, 1187, 1223, 1256, 1262, 1271, 1276, 1295, 1312, 1351, 1363, 1369, 1379, 1381, 1390, 1403, 1489, 1490, 1495, 1501, 1502, 1505, 1520, 3019, 3020, 3023, 3029, 3033, 3037, 3065, 3066, 3070, 3075, 3081, 3084, 3119, 3134, 3500
Zero-point energy: 584.3 kJ/mol
Entropy at 298.15 K (vibrations below 60 cm^-1 counted as 60): 365.4 J/(mol K)
Rotational constants (GHz): 1.933, 1.866, 1.051